# Geometry of COC(=O)[C@]12C[C@@H](CO)C[C@H]1C[C@H](S(N)(=O)=O)CN2, C11H20N2O5S, calculated (gas phase, Å, at the energy minimum)

39
C11H20N2O5S
C 1.4803 0.7713 0.1259
H -2.2825 0.1845 -0.0896
H 1.4961 -1.3454 0.4250
H -0.9142 1.7416 1.1248
N -1.3215 0.3012 -0.3936
H -1.5324 2.3729 -0.4112
C 0.9408 -0.6235 -0.1738
O 2.4975 3.5576 -0.4589
H 0.4432 4.2039 1.9284
H 0.5758 1.8385 -1.5341
H 0.6500 -2.4043 4.1064
H -1.9938 -2.1559 -0.6988
C -0.1029 -2.0991 -1.8470
C -0.9505 -1.8256 -3.0845
H 0.8243 -0.1989 -2.3035
H 2.0325 3.6641 1.9653
O 0.1498 4.4027 -0.5215
H -1.1175 -2.3616 3.8475
C -0.9170 -2.0955 -0.5304
C -0.1816 -1.8233 3.7258
H -1.7565 -2.5671 -3.1282
H 0.3329 -3.0901 -1.9836
C 1.0098 -1.0482 -1.6460
H -0.2512 -0.8668 4.2365
N 1.1043 3.5169 1.5959
H -0.6293 -2.9401 0.0961
C -0.8313 -0.9113 1.6794
O -1.4865 -0.5204 -3.1417
H -1.5107 -0.1536 -2.2407
O -1.8134 -0.4538 2.2105
H 2.4831 0.8851 -0.2846
C -0.5433 -0.7906 0.1870
H -0.3342 -1.9606 -3.9762
C -0.8747 1.6307 0.0353
C 0.5542 1.8401 -0.4415
H 1.5476 0.9103 1.2085
S 1.1302 3.4752 -0.0523
O 0.0965 -1.6214 2.3331
H 1.9962 -1.4396 -1.8898

Rotational constants (GHz): 0.446, 0.275, 0.207